## Effects of one substituent, computed (gas phase, 298.15 K, ±2 kJ/mol)

### Bond dissociation enthalpy

| substituent | molecule | product | bond dissociation enthalpy (kJ/mol) |
| --- | --- | --- | --- |
| cyclobutyl | O=C(C[SiH3])C(=O)CC1CCC1 | O=[C]C(=O)CC1CCC1 + [CH2][SiH3] | 348.0 |
| trifluoromethoxy | O=C(C[SiH3])C(=O)COC(F)(F)F | O=[C]C(=O)COC(F)(F)F + [CH2][SiH3] | 348.6 |
| H | CC(=O)C(=O)C[SiH3] | CC(=O)[C]=O + [CH2][SiH3] | 349.4 |
| chloromethyl | O=C(C[SiH3])C(=O)CCCl | O=[C]C(=O)CCCl + [CH2][SiH3] | 351.8 |
| acetoxy | CC(=O)OCC(=O)C(=O)C[SiH3] | CC(=O)OCC(=O)[C]=O + [CH2][SiH3] | 354.8 |
| 4-nitrophenyl | O=C(C[SiH3])C(=O)Cc1ccc([N+](=O)[O-])cc1 | O=[C]C(=O)Cc1ccc([N+](=O)[O-])cc1 + [CH2][SiH3] | 356.1 |

| substituent | molecule | product | bond dissociation enthalpy (kJ/mol) |
| --- | --- | --- | --- |
| tert-butyl | CC(C)(C)c1ccc2ccc(Br)cc2n1 | CC(C)(C)c1c[c]c2ccc(Br)cc2n1 + [H] | 469.5 |
| isopropyl | CC(C)c1ccc2ccc(Br)cc2n1 | CC(C)c1c[c]c2ccc(Br)cc2n1 + [H] | 470.1 |
| ethyl | CCc1ccc2ccc(Br)cc2n1 | CCc1c[c]c2ccc(Br)cc2n1 + [H] | 470.2 |
| dimethylamino | CN(C)c1ccc2ccc(Br)cc2n1 | CN(C)c1c[c]c2ccc(Br)cc2n1 + [H] | 470.3 |
| aminomethyl | NCc1ccc2ccc(Br)cc2n1 | NCc1c[c]c2ccc(Br)cc2n1 + [H] | 470.3 |
| benzyl | Brc1ccc2ccc(Cc3ccccc3)nc2c1 | Brc1ccc2[c]cc(Cc3ccccc3)nc2c1 + [H] | 470.6 |
| cyclopropyl | Brc1ccc2ccc(C3CC3)nc2c1 | Brc1ccc2[c]cc(C3CC3)nc2c1 + [H] | 470.6 |
| phenyl | Brc1ccc2ccc(-c3ccccc3)nc2c1 | Brc1ccc2[c]cc(-c3ccccc3)nc2c1 + [H] | 470.9 |
| H | Brc1ccc2cccnc2c1 | Brc1ccc2[c]ccnc2c1 + [H] | 471.1 |
| acetyl | CC(=O)c1ccc2ccc(Br)cc2n1 | CC(=O)c1c[c]c2ccc(Br)cc2n1 + [H] | 471.1 |
| formyl | O=Cc1ccc2ccc(Br)cc2n1 | O=Cc1c[c]c2ccc(Br)cc2n1 + [H] | 471.9 |
| mercapto | Sc1ccc2ccc(Br)cc2n1 | Sc1c[c]c2ccc(Br)cc2n1 + [H] | 472.0 |
| carbamoyl | NC(=O)c1ccc2ccc(Br)cc2n1 | NC(=O)c1c[c]c2ccc(Br)cc2n1 + [H] | 472.1 |
| hydroxymethyl | OCc1ccc2ccc(Br)cc2n1 | OCc1c[c]c2ccc(Br)cc2n1 + [H] | 472.2 |
| ethynyl | C#Cc1ccc2ccc(Br)cc2n1 | C#Cc1c[c]c2ccc(Br)cc2n1 + [H] | 472.3 |
| acetamido | CC(=O)Nc1ccc2ccc(Br)cc2n1 | CC(=O)Nc1c[c]c2ccc(Br)cc2n1 + [H] | 472.6 |
| methylsulfonyl | CS(=O)(=O)c1ccc2ccc(Br)cc2n1 | CS(=O)(=O)c1c[c]c2ccc(Br)cc2n1 + [H] | 472.9 |
| carboxy | O=C(O)c1ccc2ccc(Br)cc2n1 | O=C(O)c1c[c]c2ccc(Br)cc2n1 + [H] | 473.7 |
| hydroxy | Oc1ccc2ccc(Br)cc2n1 | Oc1c[c]c2ccc(Br)cc2n1 + [H] | 473.7 |
| trifluoromethyl | FC(F)(F)c1ccc2ccc(Br)cc2n1 | FC(F)(F)c1c[c]c2ccc(Br)cc2n1 + [H] | 473.7 |

### Esterification with methanol with CO

| substituent | molecule | product | reaction enthalpy (kJ/mol) |
| --- | --- | --- | --- |
| 4-cyanophenyl | N#Cc1ccc(CC(C(=O)O)C(F)(F)F)cc1 | COC(=O)C(Cc1ccc(C#N)cc1)C(F)(F)F + O | -25.1 |
| 2-thienyl | O=C(O)C(Cc1cccs1)C(F)(F)F | COC(=O)C(Cc1cccs1)C(F)(F)F + O | -24.5 |
| 4-aminophenyl | Nc1ccc(CC(C(=O)O)C(F)(F)F)cc1 | COC(=O)C(Cc1ccc(N)cc1)C(F)(F)F + O | -24.3 |
| chloromethyl | O=C(O)C(CCCl)C(F)(F)F | COC(=O)C(CCCl)C(F)(F)F + O | -24.2 |
| methoxymethyl | COCCC(C(=O)O)C(F)(F)F | COCCC(C(=O)OC)C(F)(F)F + O | -23.5 |
| H | CC(C(=O)O)C(F)(F)F | COC(=O)C(C)C(F)(F)F + O | -23.4 |
| hydroxymethyl | O=C(O)C(CCO)C(F)(F)F | COC(=O)C(CCO)C(F)(F)F + O | -22.2 |